## Bonds broken and formed (computed, gas phase, 298.15 K, bond dissociation enthalpies in kcal/mol, ±0.5 kcal/mol)

N#Cc1nc(Br)c[nH]1 + Cl (hydrogen chloride) → Clc1nc(Br)c[nH]1 + C#N (hydrogen cyanide); broken C-C in N#Cc1nc(Br)c[nH]1 134.3, Cl-H in Cl (hydrogen chloride) 103.0; formed C-Cl in Clc1nc(Br)c[nH]1 99.0, C-H in C#N (hydrogen cyanide) 126.3; ΔH 237.3 - 225.3 = 12.0 kcal/mol